# Conformers, computed (gas phase, atoms numbered as in the SMILES, hydrogens last, ±0.004 eV)

## COP(C)(=O)OC

conformer,shape,relative energy (eV)
1,C1-O2-P3-C4 96°; O2-P3-O6-C7 76°,0.000
2,C1-O2-P3-C4 57°; O2-P3-O6-C7 -83°,0.078
3,C1-O2-P3-C4 93°; O2-P3-O6-C7 159°,0.088
4,C1-O2-P3-C4 93°; O2-P3-O6-C7 -44°,0.123
5,C1-O2-P3-C4 -9°; O2-P3-O6-C7 -40°,0.334

## CO[P@](C)(=O)OCC(=O)O

conformer,shape,relative energy (eV)
1,C1-O2-P3-C4 177°; O2-P3-O6-C7 156°; P3-O6-C7-C8 -89°; O6-C7-C8-O9 -127°; C7-C8-O10-H19 5°; hydrogen bond O10-H···O5 1.71 Å,0.000
2,C1-O2-P3-C4 176°; O2-P3-O6-C7 159°; P3-O6-C7-C8 -90°; O6-C7-C8-O9 -129°; C7-C8-O10-H19 5°; hydrogen bond O10-H···O5 1.71 Å,0.000
3,C1-O2-P3-C4 176°; O2-P3-O6-C7 139°; P3-O6-C7-C8 80°; O6-C7-C8-O9 -7°; C7-C8-O10-H19 178°,0.017
4,C1-O2-P3-C4 99°; O2-P3-O6-C7 72°; P3-O6-C7-C8 91°; O6-C7-C8-O9 137°; C7-C8-O10-H19 -5°; hydrogen bond O10-H···O5 1.74 Å,0.029
5,C1-O2-P3-C4 85°; O2-P3-O6-C7 130°; P3-O6-C7-C8 81°; O6-C7-C8-O9 -6°; C7-C8-O10-H19 178°,0.100

## CO[P@](C)(=O)OCC(F)F

conformer,shape,relative energy (eV)
1,C1-O2-P3-C4 176°; O2-P3-O6-C7 147°; P3-O6-C7-C8 110°; O6-C7-C8-F9 176°,0.000
2,C1-O2-P3-C4 172°; O2-P3-O6-C7 127°; P3-O6-C7-C8 -131°; O6-C7-C8-F9 68°,0.009
3,C1-O2-P3-C4 97°; O2-P3-O6-C7 78°; P3-O6-C7-C8 87°; O6-C7-C8-F9 63°,0.014
4,C1-O2-P3-C4 176°; O2-P3-O6-C7 133°; P3-O6-C7-C8 -119°; O6-C7-C8-F9 -58°,0.031
5,C1-O2-P3-C4 100°; O2-P3-O6-C7 73°; P3-O6-C7-C8 172°; O6-C7-C8-F9 -176°,0.046

## CO[P@](C)(=O)OC[C@H]1CO1

conformer,shape,relative energy (eV)
1,C1-O2-P3-C4 176°; O2-P3-O6-C7 155°; P3-O6-C7-C8 102°; O6-C7-C8-C9 -145°,0.000
2,C1-O2-P3-C4 176°; O2-P3-O6-C7 132°; P3-O6-C7-C8 -94°; O6-C7-C8-C9 96°,0.020
3,C1-O2-P3-C4 95°; O2-P3-O6-C7 93°; P3-O6-C7-C8 -74°; O6-C7-C8-C9 97°,0.047
4,C1-O2-P3-C4 97°; O2-P3-O6-C7 77°; P3-O6-C7-C8 86°; O6-C7-C8-C9 90°,0.066
5,C1-O2-P3-C4 97°; O2-P3-O6-C7 76°; P3-O6-C7-C8 177°; O6-C7-C8-C9 95°,0.086

## CO[P@](C)(=O)OC[C@@H]1CO1

conformer,shape,relative energy (eV)
1,C1-O2-P3-C4 175°; O2-P3-O6-C7 147°; P3-O6-C7-C8 80°; O6-C7-C8-C9 -97°,0.000
2,C1-O2-P3-C4 175°; O2-P3-O6-C7 148°; P3-O6-C7-C8 60°; O6-C7-C8-C9 138°,0.020
3,C1-O2-P3-C4 97°; O2-P3-O6-C7 79°; P3-O6-C7-C8 100°; O6-C7-C8-C9 -95°,0.030
4,C1-O2-P3-C4 176°; O2-P3-O6-C7 150°; P3-O6-C7-C8 -85°; O6-C7-C8-C9 -87°,0.033
5,C1-O2-P3-C4 95°; O2-P3-O6-C7 81°; P3-O6-C7-C8 87°; O6-C7-C8-C9 148°,0.041

## CO[P@](C)(=O)OCCF

conformer,shape,relative energy (eV)
1,C1-O2-P3-C4 -179°; O2-P3-O6-C7 135°; P3-O6-C7-C8 -80°; O6-C7-C8-F9 -61°,0.000
2,C1-O2-P3-C4 175°; O2-P3-O6-C7 149°; P3-O6-C7-C8 108°; O6-C7-C8-F9 -68°,0.000
3,C1-O2-P3-C4 172°; O2-P3-O6-C7 125°; P3-O6-C7-C8 -128°; O6-C7-C8-F9 69°,0.011
4,C1-O2-P3-C4 95°; O2-P3-O6-C7 82°; P3-O6-C7-C8 89°; O6-C7-C8-F9 67°,0.046
5,C1-O2-P3-C4 98°; O2-P3-O6-C7 75°; P3-O6-C7-C8 171°; O6-C7-C8-F9 69°,0.054